Enthalpies of isomers (computed, gas phase, 298.15 K, ±0.02 eV)

C10H17NO

isomer	relative enthalpy (eV)
C=CCC/N=C(\CC(=C)C)OC	1.941
C=C/C=C(\C(=O)C(C)C)N(C)C	1.668
CC(=O)NC1=CCC[C@H]1C(C)C	0.000
C1C[C@H]2CC[C@@H]3OCNC[C@]23C1	0.504

C7H12N4O3

isomer	relative enthalpy (eV)
CNCN[C@H](OC(=O)O)c1c[nH]cn1	0.000
CCOc1nc(NC)nn1C(=O)OC	0.542
CCOc1nc(C(=O)OCCN)n[nH]1	0.603
C[C@]1(COc2nnon2)CCN[C@H]1O	3.152